Bond dissociation enthalpy by substituent (calculated, gas phase, 298.15 K, from a machine-learned potential, ±0.03 eV):

substituent,molecule,product,bond dissociation enthalpy (eV)
carboxymethyl,O=C(O)CCC(O)(O)c1ccc([N+](=O)[O-])cc1,O=C(O)CC[C](O)c1ccc([N+](=O)[O-])cc1 + [OH],3.698
H,CC(O)(O)c1ccc([N+](=O)[O-])cc1,C[C](O)c1ccc([N+](=O)[O-])cc1 + [OH],3.749
methoxycarbonyl,COC(=O)CC(O)(O)c1ccc([N+](=O)[O-])cc1,COC(=O)C[C](O)c1ccc([N+](=O)[O-])cc1 + [OH],3.759
allyl,C=CCCC(O)(O)c1ccc([N+](=O)[O-])cc1,C=CCC[C](O)c1ccc([N+](=O)[O-])cc1 + [OH],3.760
chloro,O=[N+]([O-])c1ccc(C(O)(O)CCl)cc1,O=[N+]([O-])c1ccc([C](O)CCl)cc1 + [OH],3.767
cyano,N#CCC(O)(O)c1ccc([N+](=O)[O-])cc1,N#CC[C](O)c1ccc([N+](=O)[O-])cc1 + [OH],3.826